Conformers of Cc1ncc2c(n1)CS[C@]1(C)CCS[C@H]21 (calculated, gas phase, atoms numbered as in the SMILES, hydrogens last, ±0.1 kcal/mol)

conformer,shape,ΔE (kcal/mol)
1,differs in other angles,0.00
2,differs in other angles,2.29